Conformers, calculated (isolated molecules, atoms numbered as in the SMILES, hydrogens last, machine-learned potential, ±0.004 eV):

FC(F)c1cnn(C[C@@]23CCCC[C@@]2(C(F)(F)F)CCC3)n1

conformer: shape | energy above the lowest (eV)
1: F1-C2-C4-C5 -58°; N6-N7-C8-C9 93°; N7-C8-C9-C10 64°; C13-C14-C15-F16 172°; C8 on C9 axial; C21 on C9 equatorial; C15 on C14 axial; C19 on C14 equatorial | 0.000
2: F1-C2-C4-C5 -49°; N6-N7-C8-C9 -87°; N7-C8-C9-C10 66°; C13-C14-C15-F16 171°; C8 on C9 axial; C21 on C9 equatorial; C15 on C14 axial; C19 on C14 equatorial | 0.000
3: F1-C2-C4-C5 -74°; N6-N7-C8-C9 95°; N7-C8-C9-C10 67°; C13-C14-C15-F16 171°; C8 on C9 axial; C21 on C9 equatorial; C15 on C14 axial; C19 on C14 equatorial | 0.001
4: F1-C2-C4-C5 -63°; N6-N7-C8-C9 97°; N7-C8-C9-C10 69°; C13-C14-C15-F16 -67°; C8 on C9 axial; C21 on C9 equatorial; C15 on C14 axial; C19 on C14 equatorial | 0.002
5: F1-C2-C4-C5 -66°; N6-N7-C8-C9 99°; N7-C8-C9-C10 165°; C13-C14-C15-F16 -62°; C8 on C9 axial; C21 on C9 equatorial; C15 on C14 axial; C19 on C14 equatorial | 0.102

NC(=O)/C(=C\c1ccc(C(F)(F)F)cc1)C1CC1

1: H19-N1-C2-O3 170°; N1-C2-C4-C5 65°; C4-C5-C6-C7 -144°; C8-C9-C10-F11 161°; C2-C4-C16-C17 90° | 0.000
2: H19-N1-C2-O3 10°; N1-C2-C4-C5 57°; C4-C5-C6-C7 39°; C8-C9-C10-F11 23°; C2-C4-C16-C17 144° | 0.029
3: H19-N1-C2-O3 -6°; N1-C2-C4-C5 145°; C4-C5-C6-C7 146°; C8-C9-C10-F11 75°; C2-C4-C16-C17 90° | 0.051
4: H19-N1-C2-O3 -6°; N1-C2-C4-C5 147°; C4-C5-C6-C7 146°; C8-C9-C10-F11 12°; C2-C4-C16-C17 89° | 0.052
5: H19-N1-C2-O3 -2°; N1-C2-C4-C5 131°; C4-C5-C6-C7 25°; C8-C9-C10-F11 174°; C2-C4-C16-C17 164° | 0.073

N#C[C@@H](O)C(=O)OCC=O

1: C2-C3-O4-H12 113°; C2-C3-C5-O6 -119°; C3-C5-O7-C8 174°; C5-O7-C8-C9 -74°; O7-C8-C9-O10 2°; hydrogen bond O4-H···O6 2.07 Å | 0.000
2: C2-C3-O4-H12 104°; C2-C3-C5-O6 -115°; C3-C5-O7-C8 -174°; C5-O7-C8-C9 73°; O7-C8-C9-O10 -3°; hydrogen bond O4-H···O6 2.10 Å | 0.038
3: C2-C3-O4-H12 103°; C2-C3-C5-O6 -114°; C3-C5-O7-C8 -178°; C5-O7-C8-C9 171°; O7-C8-C9-O10 164°; hydrogen bond O4-H···O6 2.11 Å | 0.074
4: C2-C3-O4-H12 98°; C2-C3-C5-O6 -109°; C3-C5-O7-C8 -176°; C5-O7-C8-C9 -169°; O7-C8-C9-O10 4°; hydrogen bond O4-H···O6 2.13 Å | 0.103
5: C2-C3-O4-H12 76°; C2-C3-C5-O6 92°; C3-C5-O7-C8 -178°; C5-O7-C8-C9 75°; O7-C8-C9-O10 0° | 0.117

C=C[C@@H](CN)C[C@@H](C=C)c1ccc(C)cc1

1: C1-C2-C3-C4 111°; C2-C3-C4-N5 -64°; C3-C4-N5-H23 -61°; C2-C3-C6-C7 65°; C3-C6-C7-C8 66° | 0.000
2: C1-C2-C3-C4 114°; C2-C3-C4-N5 -62°; C3-C4-N5-H23 51°; C2-C3-C6-C7 178°; C3-C6-C7-C8 -180° | 0.017
3: C1-C2-C3-C4 114°; C2-C3-C4-N5 -65°; C3-C4-N5-H23 59°; C2-C3-C6-C7 67°; C3-C6-C7-C8 71° | 0.027
4: C1-C2-C3-C4 118°; C2-C3-C4-N5 -173°; C3-C4-N5-H23 -173°; C2-C3-C6-C7 68°; C3-C6-C7-C8 65° | 0.031
5: C1-C2-C3-C4 112°; C2-C3-C4-N5 -63°; C3-C4-N5-H23 60°; C2-C3-C6-C7 176°; C3-C6-C7-C8 178° | 0.031

C=C[C@@H](CN)C[C@H](C=C)c1ccc(C)cc1

1: C1-C2-C3-C4 112°; C2-C3-C4-N5 -64°; C3-C4-N5-H23 55°; C2-C3-C6-C7 63°; C3-C6-C7-C8 -178° | 0.000
2: C1-C2-C3-C4 113°; C2-C3-C4-N5 -66°; C3-C4-N5-H23 176°; C2-C3-C6-C7 61°; C3-C6-C7-C8 -179° | 0.013
3: C1-C2-C3-C4 122°; C2-C3-C4-N5 64°; C3-C4-N5-H23 -167°; C2-C3-C6-C7 66°; C3-C6-C7-C8 -177° | 0.056
4: C1-C2-C3-C4 125°; C2-C3-C4-N5 -57°; C3-C4-N5-H23 -59°; C2-C3-C6-C7 66°; C3-C6-C7-C8 -176° | 0.072
5: C1-C2-C3-C4 112°; C2-C3-C4-N5 -65°; C3-C4-N5-H23 177°; C2-C3-C6-C7 170°; C3-C6-C7-C8 -62° | 0.082

CSCNS(=O)(=O)c1cccc([N+](=O)[O-])c1

1: C1-S2-C3-N4 -68°; S2-C3-N4-S5 164°; C3-N4-S5-O6 -48°; N4-S5-C8-C9 92°; C11-C12-N13-O14 3° | 0.000
2: C1-S2-C3-N4 -68°; S2-C3-N4-S5 163°; C3-N4-S5-O6 -49°; N4-S5-C8-C9 -93°; C11-C12-N13-O14 -2° | 0.005
3: C1-S2-C3-N4 -72°; S2-C3-N4-S5 131°; C3-N4-S5-O6 34°; N4-S5-C8-C9 -86°; C11-C12-N13-O14 176° | 0.026
4: C1-S2-C3-N4 -66°; S2-C3-N4-S5 165°; C3-N4-S5-O6 30°; N4-S5-C8-C9 119°; C11-C12-N13-O14 -176° | 0.036